Electron affinities of radicals (calculated, isolated molecules, 298.15 K, ±2 kJ/mol)

radical: anion; electron affinity (kJ/mol)
C=CS(=O)(=O)CCC[NH]: C=CS(=O)(=O)CCC[NH-]; 145
C=CS(=O)(=O)[CH]CCN: C=CS(=O)(=O)[CH-]CCN; 210